## Calculated conformers (gas phase, atoms numbered as in the SMILES, hydrogens last, from a machine-learned potential, ±0.4 kJ/mol)

### CO[C@H]1CCC[C@H](C(N)=O)N1

{"conformer": "1", "shape": "C1-O2-C3-C4 175°; C6-C7-C8-N9 -99°; C7-C8-N9-H23 9°; O2 on C3 axial; C8 on C7 equatorial", "relative_energy_kj_per_mol": 0.0}
{"conformer": "2", "shape": "C1-O2-C3-C4 72°; C6-C7-C8-N9 -102°; C7-C8-N9-H23 172°; O2 on C3 axial; C8 on C7 equatorial", "relative_energy_kj_per_mol": 2.9}
{"conformer": "3", "shape": "C1-O2-C3-C4 177°; C6-C7-C8-N9 23°; C7-C8-N9-H23 -178°; O2 on C3 axial; C8 on C7 equatorial", "relative_energy_kj_per_mol": 4.8}
{"conformer": "4", "shape": "C1-O2-C3-C4 172°; C6-C7-C8-N9 -148°; C7-C8-N9-H23 -5°; O2 on C3 axial; C8 on C7 equatorial", "relative_energy_kj_per_mol": 6.6}

### CO[C@H]1CCC[C@H](CN)N1

{"conformer": "1", "shape": "C1-O2-C3-C4 176°; C6-C7-C8-N9 -60°; C7-C8-N9-H24 72°; O2 on C3 axial; C8 on C7 equatorial", "relative_energy_kj_per_mol": 0.0}
{"conformer": "2", "shape": "C1-O2-C3-C4 177°; C6-C7-C8-N9 65°; C7-C8-N9-H24 -74°; O2 on C3 axial; C8 on C7 equatorial", "relative_energy_kj_per_mol": 2.7}
{"conformer": "3", "shape": "C1-O2-C3-C4 175°; C6-C7-C8-N9 172°; C7-C8-N9-H24 55°; O2 on C3 axial; C8 on C7 equatorial", "relative_energy_kj_per_mol": 5.0}
{"conformer": "4", "shape": "C1-O2-C3-C4 73°; C6-C7-C8-N9 66°; C7-C8-N9-H24 57°; O2 on C3 axial; C8 on C7 equatorial", "relative_energy_kj_per_mol": 5.3}
{"conformer": "5", "shape": "C1-O2-C3-C4 75°; C6-C7-C8-N9 67°; C7-C8-N9-H24 -171°; O2 on C3 axial; C8 on C7 equatorial", "relative_energy_kj_per_mol": 5.9}